Calculated enthalpies of isomers (gas phase, 298.15 K)

**C13H15F3N4OS (±0.3 kcal/mol)**

isomer: ΔH relative to the lowest isomer listed (kcal/mol)
CC(C)n1nc2c(n1)[C@@H](Oc1ccns1)C[C@H](C(F)(F)F)C2: 0.0
CC(C)n1nc2c(n1)[C@@H](Oc1ccns1)C[C@@H](C(F)(F)F)C2: 2.0

**C8H11F3O (±0.5 kcal/mol)**

CC(=O)C[C@@H]1CC[C@H]1C(F)(F)F: 18.1
C=C[C@@H](O)C[C@H](C=C)C(F)(F)F: 33.6
FC(F)(F)O[C@@H]1C[C@H]1C1CCC1: 46.9
CC(=O)[C@@H]1CC[C@@H](C(F)(F)F)C1: 0.6
OCC[C@@H]1C[C@H]1/C=C/C(F)(F)F: 41.2
FC(F)(F)O[C@@H]1CC[C@H]1C1CC1: 42.4
CC/C=C(\OC(F)(F)F)C1CC1: 39.6
O=C[C@@H]1CCCC[C@H]1C(F)(F)F: 4.4
COC/C=C/[C@@H]1C[C@H]1C(F)(F)F: 50.2
CC(=O)[C@@H]1CCC[C@H]1C(F)(F)F: 0.0
O=C[C@H]1CC[C@H](C(F)(F)F)CC1: 2.2
O=C[C@@H]1CCC[C@@H](C(F)(F)F)C1: 2.4

**C10H14O2 (±0.2 kcal/mol)**

C#CC[C@@H](/C=C\CCO)OC=C: 1.9
C#CC[C@@H](/C=C/CCO)OC=C: 0.0

**C8H12FN (±0.2 kcal/mol)**

NC/C=C/C=C\C=C/CF: 3.3
NC/C=C/C=C/C=C/CF: 0.0
NC/C=C/C=C/C=C\CF: 1.6
NC/C=C/C=C\C=C\CF: 1.5